## Calculated vibrations of CO[C@@H](S[C@@H]1CC[C@H](F)C1)c1ncnc(SCO)n1, C11H16FN3O2S2 (isolated molecules, harmonic)

Harmonic vibrations (cm^-1): 8, 26, 41, 49, 71, 77, 86, 117, 139, 141, 171, 185, 200, 213, 244, 256, 293, 339, 350, 374, 403, 423, 426, 436, 474, 508, 522, 601, 628, 688, 689, 715, 747, 784, 790, 836, 844, 867, 915, 926, 940, 948, 972, 997, 998, 1014, 1026, 1031, 1077, 1097, 1112, 1149, 1169, 1173, 1184, 1203, 1216, 1227, 1245, 1257, 1265, 1293, 1297, 1299, 1312, 1320, 1341, 1342, 1352, 1359, 1391, 1398, 1420, 1451, 1476, 1477, 1478, 1482, 1497, 1503, 1519, 1566, 1593, 3011, 3012, 3044, 3045, 3065, 3066, 3067, 3087, 3100, 3122, 3124, 3140, 3140, 3156, 3189, 3734
Zero-point energy: 725 kJ/mol
Entropy at 298.15 K (vibrations below 60 cm^-1 counted as 60): 600.4 J/(mol K)
Rotational constants (GHz): 0.475, 0.186, 0.176